# Calculated geometry (isolated molecules, Å, at the energy minimum)

## C#C[C@@H](O)c1cncnn1, C6H5N3O

15
C#C[C@@H](O)c1cncnn1
C -0.822 2.951 -0.496
C -0.871 1.777 -0.762
C -0.943 0.336 -1.045
O -0.618 0.052 -2.378
C -0.043 -0.416 -0.081
C -0.139 -0.287 1.311
N 0.652 -0.979 2.104
C 1.529 -1.775 1.466
N 1.669 -1.920 0.159
N 0.848 -1.218 -0.628
H -0.776 3.990 -0.284
H -1.972 0.011 -0.856
H 0.142 -0.547 -2.352
H -0.856 0.387 1.765
H 2.200 -2.361 2.077

Rotational constants (GHz): 2.715, 1.025, 0.803

## O=C1NC(=O)[C@@H](c2ccc(F)cc2)[C@@H]1CF, C11H9F2NO2

25
O=C1NC(=O)[C@@H](c2ccc(F)cc2)[C@@H]1CF
O 2.134 -2.922 1.677
C 1.197 -2.282 1.278
N -0.114 -2.424 1.689
C -1.017 -1.597 1.037
O -2.186 -1.510 1.302
C -0.252 -0.877 -0.069
C -0.618 0.570 -0.234
C -0.699 1.416 0.873
C -0.989 2.765 0.719
C -1.198 3.253 -0.559
F -1.481 4.556 -0.714
C -1.132 2.446 -1.677
C -0.841 1.097 -1.502
C 1.225 -1.143 0.268
C 2.105 -1.459 -0.914
F 1.549 -2.511 -1.628
H -0.393 -3.074 2.406
H -0.500 -1.420 -0.985
H -0.548 1.021 1.870
H -1.061 3.430 1.566
H -1.311 2.867 -2.655
H -0.794 0.447 -2.367
H 1.652 -0.279 0.785
H 3.094 -1.766 -0.581
H 2.179 -0.605 -1.586

Rotational constants (GHz): 1.017, 0.302, 0.269

## O=C1NC(=O)[C@@H](c2ccc(F)cc2)[C@H]1CF, C11H9F2NO2

25
O=C1NC(=O)[C@@H](c2ccc(F)cc2)[C@H]1CF
O -0.266 2.826 -2.971
C 0.196 2.141 -2.096
N 1.212 2.506 -1.236
C 1.567 1.533 -0.314
O 2.338 1.694 0.595
C 0.854 0.252 -0.731
C 0.430 -0.662 0.385
C 0.340 -2.030 0.132
C -0.105 -2.916 1.107
C -0.451 -2.405 2.344
F -0.880 -3.249 3.295
C -0.364 -1.057 2.635
C 0.078 -0.186 1.647
C -0.255 0.745 -1.689
C -1.631 0.857 -1.065
F -1.577 1.756 -0.007
H 1.606 3.433 -1.223
H 1.596 -0.278 -1.337
H 0.623 -2.415 -0.840
H -0.177 -3.977 0.922
H -0.635 -0.703 3.619
H 0.152 0.868 1.868
H -0.344 0.124 -2.580
H -2.343 1.242 -1.791
H -1.964 -0.101 -0.670

Rotational constants (GHz): 1.182, 0.316, 0.297

## C[C@@H](CO)CC(F)(F)F, C5H9F3O

18
C[C@@H](CO)CC(F)(F)F
C -0.770 -1.810 -0.309
C 0.143 -0.685 0.163
C 1.111 -0.281 -0.947
O 0.451 0.326 -2.048
C -0.723 0.472 0.662
C 0.030 1.667 1.177
F 0.988 1.331 2.049
F -0.784 2.529 1.795
F 0.634 2.357 0.187
H -1.472 -2.104 0.470
H -1.339 -1.491 -1.183
H -0.186 -2.686 -0.587
H 0.749 -1.045 0.999
H 1.894 0.373 -0.561
H 1.592 -1.180 -1.331
H 0.414 1.270 -1.883
H -1.354 0.129 1.481
H -1.379 0.826 -0.133

Rotational constants (GHz): 2.480, 1.102, 0.953

## C=C(C)N(CC)C(=O)O, C6H11NO2

20
C=C(C)N(CC)C(=O)O
C -0.829 1.423 -1.241
C -0.635 1.040 0.027
C -1.254 1.800 1.164
N 0.236 -0.037 0.338
C 1.238 -0.453 -0.647
C 0.767 -1.590 -1.540
C 0.043 -0.790 1.460
O -0.845 -0.677 2.271
O 1.001 -1.745 1.587
H -0.414 0.905 -2.090
H -1.434 2.294 -1.436
H -0.522 1.987 1.948
H -2.075 1.253 1.615
H -1.618 2.751 0.784
H 1.478 0.431 -1.232
H 2.135 -0.747 -0.111
H -0.158 -1.333 -2.052
H 0.596 -2.487 -0.950
H 1.525 -1.814 -2.290
H 0.763 -2.209 2.396

Rotational constants (GHz): 1.927, 1.687, 0.983

## CN[C@@H]1CCCC[C@@H]1C, C8H17N

26
CN[C@@H]1CCCC[C@@H]1C
C 0.597 2.336 -1.456
N 0.135 1.547 -0.326
C 0.797 0.251 -0.193
C 0.484 -0.741 -1.322
C -0.973 -1.193 -1.289
C -1.324 -1.801 0.065
C -1.002 -0.836 1.202
C 0.458 -0.387 1.162
C 0.802 0.521 2.332
H 0.448 1.867 -2.436
H 1.663 2.531 -1.338
H 0.082 3.294 -1.458
H -0.866 1.418 -0.393
H 1.871 0.464 -0.203
H 1.131 -1.615 -1.205
H 0.726 -0.302 -2.291
H -1.630 -0.339 -1.484
H -1.161 -1.910 -2.089
H -0.741 -2.716 0.203
H -2.376 -2.089 0.093
H -1.210 -1.305 2.166
H -1.655 0.041 1.143
H 1.074 -1.291 1.233
H 0.181 1.414 2.321
H 0.648 -0.000 3.278
H 1.843 0.842 2.286

Rotational constants (GHz): 1.911, 1.545, 1.029